Conformers, computed (gas phase, atoms numbered as in the SMILES, hydrogens last, ±0.4 kJ/mol)

C=CCCc1cccc(N(C)C)c1:

conformer: shape | energy above the lowest (kJ/mol)
1: C1-C2-C3-C4 119°; C2-C3-C4-C5 63°; C3-C4-C5-C6 78°; C8-C9-N10-C11 20° | 0.00
2: C1-C2-C3-C4 118°; C2-C3-C4-C5 179°; C3-C4-C5-C6 -89°; C8-C9-N10-C11 -163° | 0.32
3: C1-C2-C3-C4 118°; C2-C3-C4-C5 179°; C3-C4-C5-C6 92°; C8-C9-N10-C11 -162° | 0.44
4: C1-C2-C3-C4 119°; C2-C3-C4-C5 63°; C3-C4-C5-C6 -103°; C8-C9-N10-C11 159° | 0.50
5: C1-C2-C3-C4 115°; C2-C3-C4-C5 -67°; C3-C4-C5-C6 -80°; C8-C9-N10-C11 -164° | 1.21

C=CCCc1cccc(OC)c1:

1: C1-C2-C3-C4 -118°; C2-C3-C4-C5 -180°; C3-C4-C5-C6 -90°; C8-C9-O10-C11 0° | 0.00
2: C1-C2-C3-C4 -117°; C2-C3-C4-C5 -178°; C3-C4-C5-C6 90°; C8-C9-O10-C11 -1° | 0.03
3: C1-C2-C3-C4 119°; C2-C3-C4-C5 64°; C3-C4-C5-C6 76°; C8-C9-O10-C11 1° | 0.10
4: C1-C2-C3-C4 118°; C2-C3-C4-C5 63°; C3-C4-C5-C6 -103°; C8-C9-O10-C11 179° | 0.20
5: C1-C2-C3-C4 118°; C2-C3-C4-C5 180°; C3-C4-C5-C6 90°; C8-C9-O10-C11 180° | 0.33

C=CCCc1cccc(S(C)(=O)=O)c1:

1: C1-C2-C3-C4 113°; C2-C3-C4-C5 -65°; C3-C4-C5-C6 -84°; C8-C9-S10-C11 94° | 0.00
2: C1-C2-C3-C4 113°; C2-C3-C4-C5 -66°; C3-C4-C5-C6 96°; C8-C9-S10-C11 93° | 1.08
3: C1-C2-C3-C4 -116°; C2-C3-C4-C5 -179°; C3-C4-C5-C6 -89°; C8-C9-S10-C11 -90° | 1.57
4: C1-C2-C3-C4 -117°; C2-C3-C4-C5 -179°; C3-C4-C5-C6 90°; C8-C9-S10-C11 92° | 1.57
5: C1-C2-C3-C4 -117°; C2-C3-C4-C5 -179°; C3-C4-C5-C6 -90°; C8-C9-S10-C11 89° | 1.81